# Computed interaction energies (gas phase, molecules kept rigid in the shapes that they have in contact, zero with the same shapes far apart, from a machine-learned potential, ±0.4 kJ/mol)

## CBC#CC and hydrogen chloride, Cl, C···Cl

distance (Å): interaction energy (kJ/mol)
3.08: -9
3.28: -18
3.48: -20
3.68: -19
3.88: -17
4.18: -13
4.48: -9
4.98: -5
5.48: -3
6.48: -1
7.48: -1
9.48: 0

## CC(C)[C@@H]1CS1 and hydrogen fluoride, F, S···H

1.77: -13
1.97: -31
2.17: -35
2.37: -33
2.57: -28
2.87: -21
3.17: -15
3.67: -9
4.17: -5
5.17: -2
6.17: -1
8.17: 0

## C#CC/C=N/C and chloroform, ClC(Cl)Cl, N···H

1.75: -12
1.95: -24
2.15: -27
2.35: -25
2.55: -22
2.85: -17
3.15: -12
3.65: -8
4.15: -5
5.15: -2
6.15: -1
8.15: 0

## CC(C)/C=C/S and acetamide, CC(N)=O, S···O

2.99: -16
3.19: -27
3.39: -29
3.59: -27
3.79: -24
4.09: -19
4.39: -14
4.89: -9
5.39: -5
6.39: -2
7.39: -1
9.39: 0

## NC/C=C/O and dimethyl ether, COC, H···O

1.41: -8
1.61: -29
1.81: -34
2.01: -32
2.21: -27
2.51: -20
2.81: -15
3.31: -9
3.81: -6
4.81: -3
5.81: -1
7.81: -1

## C=NCCCl and ethylene oxide, C1CO1, Cl···C

3.50: -9
3.70: -20
3.90: -22
4.10: -21
4.30: -18
4.60: -14
4.90: -10
5.40: -6
5.90: -4
6.90: -1
7.90: -1
9.90: 0